## Conformers, calculated (isolated molecules, atoms numbered as in the SMILES, hydrogens last, ±0.004 eV)

### O=C[C@H](S[C@@H]1CNC[C@@H](CCO)C1)c1nnn[nH]1

| conformer | shape | energy above the lowest (eV) |
| --- | --- | --- |
| 1 | O1-C2-C3-S4 102°; C2-C3-S4-C5 135°; C3-S4-C5-C6 -172°; C8-C9-C10-C11 -170°; C9-C10-C11-O12 178°; S4 on C5 axial; C10 on C9 equatorial; hydrogen bond N18-H···O1 2.23 Å | 0.000 |
| 2 | O1-C2-C3-S4 108°; C2-C3-S4-C5 152°; C3-S4-C5-C6 -17°; C8-C9-C10-C11 -172°; C9-C10-C11-O12 179°; S4 on C5 axial; C10 on C9 equatorial; hydrogen bond N18-H···O1 2.18 Å | 0.047 |
| 3 | O1-C2-C3-S4 105°; C2-C3-S4-C5 159°; C3-S4-C5-C6 -79°; C8-C9-C10-C11 67°; C9-C10-C11-O12 -176°; S4 on C5 axial; C10 on C9 equatorial; hydrogen bond N18-H···O1 2.22 Å | 0.086 |
| 4 | O1-C2-C3-S4 -98°; C2-C3-S4-C5 76°; C3-S4-C5-C6 -155°; C8-C9-C10-C11 -64°; C9-C10-C11-O12 -61°; S4 on C5 axial; C10 on C9 equatorial | 0.102 |
| 5 | O1-C2-C3-S4 -110°; C2-C3-S4-C5 144°; C3-S4-C5-C6 105°; C8-C9-C10-C11 45°; C9-C10-C11-O12 58°; S4 on C5 axial; C10 on C9 equatorial; hydrogen bond N18-H···N7 1.83 Å | 0.131 |

### C=CCC(=O)OC(=O)CCCl

| conformer | shape | energy above the lowest (eV) |
| --- | --- | --- |
| 1 | C1-C2-C3-C4 117°; C2-C3-C4-O5 131°; C3-C4-O6-C7 -49°; C4-O6-C7-O8 -12°; O6-C7-C9-C10 -169° | 0.000 |
| 2 | C1-C2-C3-C4 -119°; C2-C3-C4-O5 -134°; C3-C4-O6-C7 48°; C4-O6-C7-O8 16°; O6-C7-C9-C10 -178° | 0.007 |
| 3 | C1-C2-C3-C4 126°; C2-C3-C4-O5 25°; C3-C4-O6-C7 -43°; C4-O6-C7-O8 -15°; O6-C7-C9-C10 -49° | 0.026 |
| 4 | C1-C2-C3-C4 -128°; C2-C3-C4-O5 -10°; C3-C4-O6-C7 -172°; C4-O6-C7-O8 -144°; O6-C7-C9-C10 146° | 0.037 |
| 5 | C1-C2-C3-C4 129°; C2-C3-C4-O5 27°; C3-C4-O6-C7 -45°; C4-O6-C7-O8 -12°; O6-C7-C9-C10 -134° | 0.037 |

### CSc1cc2cc(OCP(C)C)ccc2nn1

| conformer | shape | energy above the lowest (eV) |
| --- | --- | --- |
| 1 | C1-S2-C3-C4 -178°; C6-C7-O8-C9 -1°; C7-O8-C9-P10 -178°; O8-C9-P10-C11 -51° | 0.000 |
| 2 | C1-S2-C3-C4 179°; C6-C7-O8-C9 -1°; C7-O8-C9-P10 179°; O8-C9-P10-C11 172° | 0.060 |
| 3 | C1-S2-C3-C4 -177°; C6-C7-O8-C9 3°; C7-O8-C9-P10 -99°; O8-C9-P10-C11 49° | 0.070 |
| 4 | C1-S2-C3-C4 -180°; C6-C7-O8-C9 179°; C7-O8-C9-P10 -180°; O8-C9-P10-C11 -52° | 0.089 |

### O=[N+]([O-])[C@H]1C[C@H]1[C@H]1CO1

| conformer | shape | energy above the lowest (eV) |
| --- | --- | --- |
| 1 | O1-N2-C4-C5 159°; C5-C6-C7-C8 178° | 0.000 |
| 2 | O1-N2-C4-C5 157°; C5-C6-C7-C8 -85° | 0.060 |
| 3 | O1-N2-C4-C5 174°; C5-C6-C7-C8 26° | 0.179 |

### C[Si](C)(C)[C@H]1C[C@H](B(O)O)[C@H](C=O)C[C@H]1C#N

| conformer | shape | energy above the lowest (eV) |
| --- | --- | --- |
| 1 | C1-Si2-C5-C6 -42°; C6-C7-B8-O9 -77°; C7-B8-O9-H31 179°; C7-B8-O10-H32 11°; C7-C11-C12-O13 -6°; Si2 on C5 equatorial; B8 on C7 axial; C12 on C11 equatorial; C16 on C15 axial | 0.000 |
| 2 | C1-Si2-C5-C6 -44°; C6-C7-B8-O9 -80°; C7-B8-O9-H31 -178°; C7-B8-O10-H32 -178°; C7-C11-C12-O13 -9°; Si2 on C5 equatorial; B8 on C7 axial; C12 on C11 equatorial; C16 on C15 axial | 0.117 |
| 3 | C1-Si2-C5-C6 -41°; C6-C7-B8-O9 -154°; C7-B8-O9-H31 -177°; C7-B8-O10-H32 177°; C7-C11-C12-O13 -142°; Si2 on C5 equatorial; B8 on C7 axial; C12 on C11 equatorial; C16 on C15 axial | 0.149 |

### C[Si](C)(C)[C@H]1C[C@H](B(O)O)[C@@H](C=O)C[C@@H]1C#N

| conformer | shape | energy above the lowest (eV) |
| --- | --- | --- |
| 1 | C1-Si2-C5-C6 -172°; C6-C7-B8-O9 173°; C7-B8-O9-H31 -1°; C7-B8-O10-H32 -179°; C7-C11-C12-O13 -17°; hydrogen bond O9-H···O13 1.94 Å | 0.000 |
| 2 | C1-Si2-C5-C6 154°; C6-C7-B8-O9 7°; C7-B8-O9-H31 177°; C7-B8-O10-H32 -1°; C7-C11-C12-O13 -11°; Si2 on C5 equatorial; B8 on C7 axial; C12 on C11 axial; C16 on C15 equatorial | 0.031 |
| 3 | C1-Si2-C5-C6 156°; C6-C7-B8-O9 -15°; C7-B8-O9-H31 -1°; C7-B8-O10-H32 5°; C7-C11-C12-O13 10°; Si2 on C5 axial; B8 on C7 equatorial; C12 on C11 equatorial; C16 on C15 axial; hydrogen bond O10-H···O13 1.95 Å | 0.067 |
| 4 | C1-Si2-C5-C6 155°; C6-C7-B8-O9 -150°; C7-B8-O9-H31 -177°; C7-B8-O10-H32 177°; C7-C11-C12-O13 -8°; Si2 on C5 equatorial; B8 on C7 axial; C12 on C11 axial; C16 on C15 equatorial | 0.068 |
| 5 | C1-Si2-C5-C6 35°; C6-C7-B8-O9 -147°; C7-B8-O9-H31 3°; C7-B8-O10-H32 -2°; C7-C11-C12-O13 126°; Si2 on C5 equatorial; B8 on C7 axial; C12 on C11 axial; C16 on C15 equatorial | 0.132 |